Computed reaction enthalpies from bond strengths (isolated molecules, 298.15 K, bond dissociation enthalpies in kJ/mol, machine-learned potential, ±2 kJ/mol)

CS(=O)(=O)c1ccc(-c2ccccc2)nc1 + chlorine, ClCl → hydrogen chloride, Cl + CS(=O)(=O)c1ccc(-c2ccccc2)nc1Cl; broken H-C in CS(=O)(=O)c1ccc(-c2ccccc2)nc1 451, Cl-Cl in chlorine, ClCl 242; formed H-Cl in hydrogen chloride, Cl 431, C-Cl in CS(=O)(=O)c1ccc(-c2ccccc2)nc1Cl 379; ΔH 693 - 810 = -117 kJ/mol

COc1ccc(S)nc1 + water, O → COc1ccc(O)nc1 + hydrogen sulfide, S; broken C-S in COc1ccc(S)nc1 356, O-H in water, O 496; formed C-O in COc1ccc(O)nc1 478, S-H in hydrogen sulfide, S 380; ΔH 852 - 858 = -6 kJ/mol